Enthalpies of isomers (computed, isolated molecules, 298.15 K)

C6H10BNO4 (±0.5 kcal/mol):

isomer	ΔH relative to the lowest isomer listed (kcal/mol)
NC(=O)[C@@H]1CC[C@@H](B(O)O)C1=O	0.0
CC(=O)CCC(=O)/N=C/B(O)O	29.1
N#CC[C@@H](O)CC(=O)CB(O)O	22.8

C4H10ClOP (±0.3 kcal/mol):

isomer	ΔH relative to the lowest isomer listed (kcal/mol)
OCCC[P@@H]CCl	46.1
COCC[P@@H]CCl	54.8
CP(C)[C@@H](Cl)CO	36.2
CP(C)COCCl	46.2
OCC[P@@H]CCCl	45.9
CP(C)(=O)CCCl	0.0

C14H18FNO3S (±0.3 kcal/mol):

isomer	ΔH relative to the lowest isomer listed (kcal/mol)
CC(=O)Nc1cscc1C(=O)O[C@@H]1CCC[C@@H](F)[C@H]1C	0.0
CC(=O)Nc1cscc1C(=O)O[C@@H]1CCC[C@H](F)[C@@H]1C	1.4
CC(=O)Nc1cscc1C(=O)O[C@@H]1CCC[C@@H](F)[C@@H]1C	0.1
CC(=O)Nc1cscc1C(=O)O[C@@H]1CCC[C@H](F)[C@H]1C	0.0

C7H7NO4 (±0.2 kcal/mol):

isomer	ΔH relative to the lowest isomer listed (kcal/mol)
COC(=O)COC(=O)/C=C/C#N	0.0
COC(=O)COC(=O)/C=C\C#N	2.5

C10H12O (±0.2 kcal/mol):

isomer	ΔH relative to the lowest isomer listed (kcal/mol)
C=C(C)/C=C/C=C\C=C\C=O	1.6
C=C(C)/C=C/C=C/C=C\C=O	2.7
C=C(C)/C=C/C=C\C=C/C=O	4.6
C=C(C)/C=C/C=C/C=C/C=O	0.0

C14H16N2O (±0.7 kcal/mol):

isomer	ΔH relative to the lowest isomer listed (kcal/mol)
C=CO[C@@H](/C=C/N(C)C)c1ccc(C#N)cc1	61.7
c1cc(OC2CCCCC2)c2ccnnc2c1	35.6
N[C@@](O)(Cc1ccccc1)Cc1ccncc1	10.4
Cc1ccc(CO[C@@H]2Cc3ccncc3C2)[nH]1	25.1
O=C(Nc1c[nH]c2ccccc12)C1CCCC1	0.0
C=C[C@@H](OC/C=C/CC#N)c1ccc(N)cc1	54.3

C10H16O3 (±0.2 kcal/mol):

isomer	ΔH relative to the lowest isomer listed (kcal/mol)
C=C[C@@H](CCO)O/C=C/CC(C)=O	0.0
C=C[C@@H](CCO)O/C=C\CC(C)=O	0.0

C13H7N (±0.6 kcal/mol):

isomer	ΔH relative to the lowest isomer listed (kcal/mol)
C#Cc1ccc2ccc(C#C)nc2c1	38.9
C#Cc1cccc2ccc(C#N)cc12	0.0
C#Cc1ccc2cccc(C#N)c2c1	0.1